A relaxed molecule: computed positions (Å); atoms in the order of the SMILES, hydrogens last

atom  x (Å)   y (Å)   z (Å)
C1    0.040   -3.296  -0.391
C2    -0.428  -2.583  -1.417
C3    0.392   -1.615  -2.205
Si4   0.534   -2.167  -4.007
S5    -0.331  0.053   -2.186
C6    -0.251  0.409   -0.481
C7    -0.160  1.659   -0.004
C8    -0.173  2.007   1.417
C9    -0.562  1.122   2.427
C10   -0.514  1.539   3.749
N11   -0.121  2.755   4.140
C12   0.239   3.601   3.172
C13   0.227   3.281   1.821
H14   -0.588  -4.000  0.134
H15   1.067   -3.198  -0.062
H16   -1.464  -2.686  -1.721
H17   1.404   -1.554  -1.797
H18   -0.820  -2.289  -4.579
H19   1.207   -3.478  -4.028
H20   1.315   -1.181  -4.774
H21   -0.322  -0.452  0.175
H22   -0.045  2.482   -0.699
H23   -0.914  0.127   2.195
H24   -0.814  0.862   4.539
H25   0.552   4.585   3.493
H26   0.535   4.015   1.088

Bonds of each atom but hydrogen, with their lengths:
C1: C2 1.334, H14 1.080, H15 1.083
C2: C1 1.334, C3 1.493, H16 1.085
C3: C2 1.493, Si4 1.890, S5 1.818, H17 1.093
Si4: C3 1.890, H18 1.475, H19 1.474, H20 1.473
S5: C3 1.818, C6 1.744
C6: S5 1.744, C7 1.341, H21 1.085
C7: C6 1.341, C8 1.463, H22 1.083
C8: C7 1.463, C9 1.398, C13 1.395
C9: C8 1.398, C10 1.387, H23 1.081
C10: C9 1.387, N11 1.336, H24 1.083
N11: C10 1.336, C12 1.335
C12: N11 1.335, C13 1.388, H25 1.081
C13: C8 1.395, C12 1.388, H26 1.082

Double bonds: C1=C2, C6=C7
Aromatic bonds: C8:C9, C8:C13, C9:C10, C10:N11, N11:C12, C12:C13

SMILES: C=C[C@@H]([SiH3])S/C=C/c1ccncc1